# Calculated bond strengths (isolated molecules, 298.15 K, ±0.5 kcal/mol)

## C=C(C)C1C=CCC1

bond	radicals formed	bond dissociation enthalpy (kcal/mol)
C-H	C=C(C)[C]1C=CCC1 + hydrogen atom ([H])	73.8
C-C	C=[C]C + [CH]1C=CCC1	82.5
C-H	C=C(C)C1C=C[CH]C1 + hydrogen atom ([H])	84.3
C-H	[CH2]C(=C)C1C=CCC1 + hydrogen atom ([H])	88.3
C-H	C=C(C)C1[CH]CC=C1 + hydrogen atom ([H])	96.7
C-C	C=[C]C1C=CCC1 + methyl radical ([CH3])	99.0
C-H	[CH]=C(C)C1C=CCC1 + hydrogen atom ([H])	111.9
C-H	C=C(C)C1C=[C]CC1 + hydrogen atom ([H])	113.5
C-H	C=C(C)C1[C]=CCC1 + hydrogen atom ([H])	114.0

## CC#CC(N)CN

bond	radicals formed	bond dissociation enthalpy (kcal/mol)
C-C	CC#C[CH]N + [CH2]N	66.7
C-N	CC#C[CH]CN + amino radical ([NH2])	75.9
C-H	CC#C[C](N)CN + hydrogen atom ([H])	80.9
C-N	[CH2]C(N)C#CC + amino radical ([NH2])	88.3
C-H	[CH2]C#CC(N)CN + hydrogen atom ([H])	90.9
C-H	CC#CC(N)[CH]N + hydrogen atom ([H])	91.9
N-H	CC#CC(N)C[NH] + hydrogen atom ([H])	100.4
N-H	CC#CC([NH])CN + hydrogen atom ([H])	101.1
C-C	[C]#CC + N[CH]CN	115.7
C-C	methyl radical ([CH3]) + [C]#CC(N)CN	124.9

## CSNC(=O)NCCl

bond	radicals formed	bond dissociation enthalpy (kcal/mol)
C-S	methyl radical ([CH3]) + O=C(N[S])NCCl	63.1
N-S	C[S] + [NH]C(=O)NCCl	73.7
C-N	CS[NH] + O=[C]NCCl	78.8
C-Cl	[CH2]NC(=O)NSC + chlorine atom ([Cl])	79.4
N-H	CS[N]C(=O)NCCl + hydrogen atom ([H])	87.6
C-N	CSNC([NH])=O + [CH2]Cl	94.1
C-H	CSNC(=O)N[CH]Cl + hydrogen atom ([H])	95.7
C-H	[CH2]SNC(=O)NCCl + hydrogen atom ([H])	96.3
C-N	CSN[C]=O + [NH]CCl	97.0
N-H	CSNC(=O)[N]CCl + hydrogen atom ([H])	109.3

## CSCC=CCC(C)C

bond	radicals formed	bond dissociation enthalpy (kcal/mol)
C-S	C[S] + [CH2]C=CCC(C)C	59.4
C-C	[CH2]C=CCSC + isopropyl radical (C[CH]C)	73.3
C-S	methyl radical ([CH3]) + CC(C)CC=CC[S]	74.6
C-H	CS[CH]C=CCC(C)C + hydrogen atom ([H])	83.3
C-H	CSCC=C[CH]C(C)C + hydrogen atom ([H])	85.1
C-C	C[CH]CC=CCSC + methyl radical ([CH3])	88.7
C-H	[CH2]SCC=CCC(C)C + hydrogen atom ([H])	93.6
C-C	[CH2]SC + [CH]=CCC(C)C	94.5
C-H	CSCC=CC[C](C)C + hydrogen atom ([H])	97.0
C-C	[CH]=CCSC + [CH2]C(C)C	101.7
C-H	[CH2]C(C)CC=CCSC + hydrogen atom ([H])	101.8
C-H	CSCC=[C]CC(C)C + hydrogen atom ([H])	108.4
C-H	CSC[C]=CCC(C)C + hydrogen atom ([H])	109.8